Isomers (calculated, isolated molecules, 298.15 K, ±0.3 kcal/mol)

**C10H14N2S2**

isomer: relative enthalpy (kcal/mol)
c1nc2c(s1)CCS[C@@H]1CCNC[C@@H]21: 0.0
c1nc2c(s1)CCS[C@@H]1CCNC[C@H]21: 4.7

**C10H13F3OS**

C=C[C@@H](S/C=C\OC(F)(F)F)C1CCC1: 0.0
C=C[C@@H](S/C=C/OC(F)(F)F)C1CCC1: 0.6

**C11H13N**

CC/C=C/C=C/c1ccncc1: 0.0
CC/C=C\C=C\c1ccncc1: 1.3
CC/C=C/C=C\c1ccncc1: 2.5
CC/C=C\C=C/c1ccncc1: 3.9

**C3H10O2Si**

COC[SiH2]OC: 0.0
COCCO[SiH3]: 0.8
OCC[C@@H](O)[SiH3]: 15.8
CO[C@@](C)(O)[SiH3]: 18.2
OCCOC[SiH3]: 24.8

**C13H18N6O**

N#C[C@@H]1CNC[C@@H](N(CN)C(=O)Nc2cccnc2)C1: 0.0
N#C[C@@H]1CNC[C@H](N(CN)C(=O)Nc2cccnc2)C1: 4.8

**C13H20N6O3S**

C[C@@H](/C=N/[C@H]1COC[C@@H]1S(=O)(=O)CC#N)n1cnc(N(C)C)n1: 0.0
C[C@@H](/C=N/[C@H]1COC[C@H]1S(=O)(=O)CC#N)n1cnc(N(C)C)n1: 0.9
C[C@@H](/C=N/[C@@H]1COC[C@H]1S(=O)(=O)CC#N)n1cnc(N(C)C)n1: 1.6
C[C@@H](/C=N\[C@@H]1COC[C@@H]1S(=O)(=O)CC#N)n1cnc(N(C)C)n1: 6.1